**Reaction energies, calculated (gas phase, 298.15 K, ±0.7 kcal/mol)**

reaction	type	ΔH (kcal/mol)	Gibbs energy of reaction (kcal/mol)	log10 K
C=CC1CCN(c2ccccc2)CC1 + ClCl → C=CC1CCN(c2ccccc2)CC1Cl + Cl	chlorination of a saturated carbon	-31.0	-30.5	22.3
C=CC1CCN(c2ccccc2)CC1 + ClCl → C=CC1CCN(c2cccc(Cl)c2)CC1 + Cl	chlorination of the aromatic ring	-30.0	-29.3	21.5
C=CC1CCN(c2ccccc2)CC1 + O → CC(O)C1CCN(c2ccccc2)CC1	addition of water to the C=C bond	-11.8	-0.4	0.3
C=CC1CCN(c2ccccc2)CC1 + ClCl → C=CC1CCN(c2ccc(Cl)cc2)CC1 + Cl	chlorination of the aromatic ring	-29.4	-28.9	21.2
C=CC1CCN(c2ccccc2)CC1 + C → C=C + CC1CCN(c2ccccc2)CC1	exchange of groups with methane	4.7	4.0	-2.9
C=CC1CCN(c2ccccc2)CC1 + O[N+](=O)[O-] → C=CC1CCN(c2cccc([N+](=O)[O-])c2)CC1 + O	nitration of the aromatic ring with nitric acid	-31.6	-30.0	22.0
C=CC1CCN(c2ccccc2)CC1 + O[N+](=O)[O-] → C=CC1CCN(c2ccccc2[N+](=O)[O-])CC1 + O	nitration of the aromatic ring with nitric acid	-26.0	-24.4	17.9
C=CC1CCN(c2ccccc2)CC1 + O → OCCC1CCN(c2ccccc2)CC1	addition of water to the C=C bond	-5.5	6.0	-4.4
C=CC1CCNCC1 + Br → CC(Br)C1CCNCC1	addition of hydrogen bromide to the C=C bond	-19.2	-8.2	6.0
C=CC1CCNCC1 + C → C=C + CC1CCNCC1	exchange of groups with methane	4.8	4.1	-3.0
C=CC1CCNCC1 + O → CC(O)C1CCNCC1	addition of water to the C=C bond	-11.4	-0.1	0.0
C=CC1CCNCC1 + Br → BrCCC1CCNCC1	addition of hydrogen bromide to the C=C bond	-17.2	-6.3	4.6
C=CC1CCNCC1 + ClCl → C=CC1CCNC(Cl)C1 + Cl	chlorination of a saturated carbon	-36.9	-36.3	26.6
C=CC1CCNCC1 + [H][H] → CCC1CCNCC1	hydrogenation of the C=C bond	-29.8	-21.0	15.4
C=CC1CCNCC1 + BrBr → BrCC(Br)C1CCNCC1	addition of bromine to the C=C bond	-29.8	-18.1	13.3
C=CC1CCNCC1 + Cl → CC(Cl)C1CCNCC1	addition of hydrogen chloride to the C=C bond	-17.4	-6.4	4.7
C=CN1CCC(C(C)=O)CC1 + [H][H] → CCN1CCC(C(C)=O)CC1	hydrogenation of the C=C bond	-25.3	-16.8	12.3
C=CN1CCC(C(C)=O)CC1 + C=CC=C → CC(=O)C1CCN(C2CC=CCC2)CC1	Diels-Alder reaction with 1,3-butadiene	-33.8	-18.8	13.8
C=CN1CCC(C(C)=O)CC1 + ClCl → C=CN1CCC(C(=O)CCl)CC1 + Cl	chlorination of a saturated carbon	-25.4	-24.5	18.0
C=CN1CCC(C(C)=O)CC1 + C → C=CN1CCC(C=O)CC1 + CC	exchange of groups with methane	9.5	8.9	-6.5
C=CN1CCC(C(C)=O)CC1 + CN → C=CN1CCC(C(C)=NC)CC1 + O	imine formation with methylamine	-0.6	0.7	-0.5
C=CN1CCC(C(C)=O)CC1 + BrBr → CC(=O)C1CCN(C(Br)CBr)CC1	addition of bromine to the C=C bond	-29.9	-18.0	13.2
C=CN1CCC(C(C)=O)CC1 + Br → CC(=O)C1CCN(C(C)Br)CC1	addition of hydrogen bromide to the C=C bond	-20.7	-9.8	7.2
C=CN1CCC(C(C)=O)CC1 + Cl → CC(=O)C1CCN(C(C)Cl)CC1	addition of hydrogen chloride to the C=C bond	-17.6	-6.8	5.0
C=CN1CCC(C(N)=O)CC1 + O → C=CN1CCC(C(=O)O)CC1 + N	hydrolysis of the C(=O)-N bond	0.5	1.2	-0.9
C=CN1CCC(C(N)=O)CC1 + ClCl → C=CN1CCC(Cl)(C(N)=O)CC1 + Cl	chlorination of a saturated carbon	-31.8	-30.2	22.1
C=CN1CCC(C(N)=O)CC1 + O → CC(O)N1CCC(C(N)=O)CC1	addition of water to the C=C bond	-10.5	1.5	-1.1
C=CN1CCC(C(N)=O)CC1 + Br → NC(=O)C1CCN(CCBr)CC1	addition of hydrogen bromide to the C=C bond	-11.6	-1.0	0.7
C=CN1CCC(C(N)=O)CC1 + Cl → CC(Cl)N1CCC(C(N)=O)CC1	addition of hydrogen chloride to the C=C bond	-17.7	-6.9	5.0
C=CN1CCC(C(N)=O)CC1 + C → C=CN1CCC(C)CC1 + NC=O	exchange of groups with methane	7.4	5.7	-4.2
C=CN1CCC(C(N)=O)CC1 + C=CC=C → NC(=O)C1CCN(C2CC=CCC2)CC1	Diels-Alder reaction with 1,3-butadiene	-31.1	-15.2	11.1
C=CN1CCC(C(N)=O)CC1 + O → NC(=O)C1CCN(CCO)CC1	addition of water to the C=C bond	-4.7	7.4	-5.4
C=CN1CCC(C)CC1 + BrBr → CC1CCN(C(Br)CBr)CC1	addition of bromine to the C=C bond	-30.9	-19.7	14.5
C=CN1CCC(C)CC1 + C=CC=C → CC1CCN(C2CC=CCC2)CC1	Diels-Alder reaction with 1,3-butadiene	-33.6	-18.8	13.8
C=CN1CCC(C)CC1 + Cl → CC1CCN(CCCl)CC1	addition of hydrogen chloride to the C=C bond	-9.3	0.9	-0.7
C=CN1CCC(C)CC1 + [H][H] → CCN1CCC(C)CC1	hydrogenation of the C=C bond	-25.1	-16.6	12.2
C=CN1CCC(C)CC1 + ClCl → C=CN1CCC(C)CC1Cl + Cl	chlorination of a saturated carbon	-34.9	-34.2	25.1
C=CN1CCC(C)CC1 + O → CC1CCN(C(C)O)CC1	addition of water to the C=C bond	-9.2	2.3	-1.7
C=CN1CCC(C)CC1 + Br → CC1CCN(C(C)Br)CC1	addition of hydrogen bromide to the C=C bond	-20.7	-10.1	7.4
C=CN1CCC(S(C)(=O)=O)CC1 + O → CC(O)N1CCC(S(C)(=O)=O)CC1	addition of water to the C=C bond	-11.6	-0.2	0.1
C=CN1CCC(S(C)(=O)=O)CC1 + ClCl → C=CN1CCC(S(C)(=O)=O)CC1Cl + Cl	chlorination of a saturated carbon	-34.8	-34.1	25.0
C=CN1CCC(S(C)(=O)=O)CC1 + Br → CC(Br)N1CCC(S(C)(=O)=O)CC1	addition of hydrogen bromide to the C=C bond	-20.5	-9.6	7.1
C=CN1CCC(S(C)(=O)=O)CC1 + [H][H] → CCN1CCC(S(C)(=O)=O)CC1	hydrogenation of the C=C bond	-25.8	-17.3	12.7
C=CN1CCC(S(C)(=O)=O)CC1 + O → CS(=O)(=O)C1CCN(CCO)CC1	addition of water to the C=C bond	-5.7	5.7	-4.2
C=CN1CCC(S(C)(=O)=O)CC1 + C=CC=C → CS(=O)(=O)C1CCN(C2CC=CCC2)CC1	Diels-Alder reaction with 1,3-butadiene	-34.4	-19.3	14.2
C=CN1CCC(S(C)(=O)=O)CC1 + Cl → CS(=O)(=O)C1CCN(CCCl)CC1	addition of hydrogen chloride to the C=C bond	-9.3	1.1	-0.8
C=CN1CCC(S(C)(=O)=O)CC1 + Cl → CC(Cl)N1CCC(S(C)(=O)=O)CC1	addition of hydrogen chloride to the C=C bond	-17.3	-6.4	4.7
C=CN1CCC(S)CC1 + O → CC(O)N1CCC(S)CC1	addition of water to the C=C bond	-11.5	-0.1	0.0
C=CN1CCC(S)CC1 + Br → CC(Br)N1CCC(S)CC1	addition of hydrogen bromide to the C=C bond	-20.5	-9.8	7.2
C=CN1CCC(S)CC1 + Br → SC1CCN(CCBr)CC1	addition of hydrogen bromide to the C=C bond	-11.1	-0.8	0.6
C=CN1CCC(S)CC1 + O → OCCN1CCC(S)CC1	addition of water to the C=C bond	-5.3	5.9	-4.3
C=CN1CCC(S)CC1 + Cl → CC(Cl)N1CCC(S)CC1	addition of hydrogen chloride to the C=C bond	-17.5	-6.9	5.0
C=CN1CCC(S)CC1 + C=CC=C → SC1CCN(C2CC=CCC2)CC1	Diels-Alder reaction with 1,3-butadiene	-33.5	-18.8	13.8
C=CN1CCC(S)CC1 + Cl → SC1CCN(CCCl)CC1	addition of hydrogen chloride to the C=C bond	-8.9	1.4	-1.0
C=CN1CCC(S)CC1 + BrBr → SC1CCN(C(Br)CBr)CC1	addition of bromine to the C=C bond	-27.5	-16.3	11.9
C=CN1CCC([N+](=O)[O-])CC1 + Br → O=[N+]([O-])C1CCN(CCBr)CC1	addition of hydrogen bromide to the C=C bond	-11.6	-1.1	0.8
C=CN1CCC([N+](=O)[O-])CC1 + O → O=[N+]([O-])C1CCN(CCO)CC1	addition of water to the C=C bond	-5.6	5.7	-4.2
C=CN1CCC([N+](=O)[O-])CC1 + BrBr → O=[N+]([O-])C1CCN(C(Br)CBr)CC1	addition of bromine to the C=C bond	-29.9	-18.5	13.6
C=CN1CCC([N+](=O)[O-])CC1 + ClCl → C=CN1CCC(Cl)([N+](=O)[O-])CC1 + Cl	chlorination of a saturated carbon	-27.0	-25.9	19.0
C=CN1CCC([N+](=O)[O-])CC1 + C=CC=C → O=[N+]([O-])C1CCN(C2CC=CCC2)CC1	Diels-Alder reaction with 1,3-butadiene	-33.9	-18.7	13.7
C=CN1CCC([N+](=O)[O-])CC1 + 3 [H][H] → C=CN1CCC(N)CC1 + 2 O	reduction of the nitro group with hydrogen	-103.4	-99.9	73.3
C=CN1CCC([N+](=O)[O-])CC1 + Br → CC(Br)N1CCC([N+](=O)[O-])CC1	addition of hydrogen bromide to the C=C bond	-20.3	-9.5	7.0
C=CN1CCC([N+](=O)[O-])CC1 + ClCl → C=CN1CCC([N+](=O)[O-])CC1Cl + Cl	chlorination of a saturated carbon	-33.8	-33.1	24.2
C=CN1CCC(c2ccccc2)CC1 + Cl → ClCCN1CCC(c2ccccc2)CC1	addition of hydrogen chloride to the C=C bond	-9.3	1.2	-0.9
C=CN1CCC(c2ccccc2)CC1 + O[N+](=O)[O-] → C=CN1CCC(c2cccc([N+](=O)[O-])c2)CC1 + O	nitration of the aromatic ring with nitric acid	-30.9	-29.3	21.5
C=CN1CCC(c2ccccc2)CC1 + O → CC(O)N1CCC(c2ccccc2)CC1	addition of water to the C=C bond	-11.4	0.1	-0.1
C=CN1CCC(c2ccccc2)CC1 + ClCl → C=CN1CCC(Cl)(c2ccccc2)CC1 + Cl	chlorination of a saturated carbon	-30.5	-29.3	21.5
C=CN1CCC(c2ccccc2)CC1 + O → OCCN1CCC(c2ccccc2)CC1	addition of water to the C=C bond	-5.7	5.7	-4.2
C=CN1CCC(c2ccccc2)CC1 + Br → BrCCN1CCC(c2ccccc2)CC1	addition of hydrogen bromide to the C=C bond	-11.6	-0.9	0.7
C=CN1CCC(c2ccccc2)CC1 + ClCl → C=CN1CCC(c2ccccc2Cl)CC1 + Cl	chlorination of the aromatic ring	-29.1	-28.3	20.8
C=CN1CCC(c2ccccc2)CC1 + Cl → CC(Cl)N1CCC(c2ccccc2)CC1	addition of hydrogen chloride to the C=C bond	-12.3	-1.4	1.0
CC(=O)C1CCN(C#N)CC1 + CO → COC(C)(O)C1CCN(C#N)CC1	addition of methanol to the carbonyl group	-9.3	4.7	-3.4
CC(=O)C1CCN(C#N)CC1 + ClCl → CC(=O)C1CCN(C#N)CC1Cl + Cl	chlorination of a saturated carbon	-30.1	-29.4	21.5
CC(=O)C1CCN(C#N)CC1 + [H][H] → CC(O)C1CCN(C#N)CC1	hydrogenation of the C=O bond	-14.7	-5.5	4.0
CC(=O)C1CCN(C#N)CC1 + O → CC(=O)C1CCN(C(N)=O)CC1	addition of water to the C≡N bond	-29.5	-17.5	12.8
CC(=O)C1CCN(C#N)CC1 + NO → CC(=NO)C1CCN(C#N)CC1 + O	oxime formation	-10.7	-8.6	6.3
CC(=O)C1CCN(C#N)CC1 + C → CC + N#CN1CCC(C=O)CC1	exchange of groups with methane	9.7	9.0	-6.6
CC(=O)C1CCN(C#N)CC1 + C#N → CC(O)(C#N)C1CCN(C#N)CC1	addition of hydrogen cyanide to the carbonyl group	-10.9	0.9	-0.7
CC(=O)C1CCN(C#N)CC1 + CN → CN=C(C)C1CCN(C#N)CC1 + O	imine formation with methylamine	-0.8	0.8	-0.6
CC(=O)C1CCN(C(=O)O)CC1 + C → CC1CCN(C(=O)O)CC1 + CC=O	exchange of groups with methane	8.0	6.0	-4.4
CC(=O)C1CCN(C(=O)O)CC1 + CN → CN=C(C)C1CCN(C(=O)O)CC1 + O	imine formation with methylamine	-0.8	0.5	-0.3
CC(=O)C1CCN(C(=O)O)CC1 + CO → COC(C)(O)C1CCN(C(=O)O)CC1	addition of methanol to the carbonyl group	-4.6	9.0	-6.6
CC(=O)C1CCN(C(=O)O)CC1 + ClCl → CC(=O)C1(Cl)CCN(C(=O)O)CC1 + Cl	chlorination of a saturated carbon	-31.0	-29.9	22.0
CC(=O)C1CCN(C(=O)O)CC1 + ClCl → CC(=O)C1CCN(C(=O)O)C(Cl)C1 + Cl	chlorination of a saturated carbon	-33.0	-32.5	23.8
CC(=O)C1CCN(C(=O)O)CC1 + C#N → CC(O)(C#N)C1CCN(C(=O)O)CC1	addition of hydrogen cyanide to the carbonyl group	-11.0	0.8	-0.6
CC(=O)C1CCN(C(=O)O)CC1 + O → CC(O)(O)C1CCN(C(=O)O)CC1	hydration of the carbonyl group	-5.6	6.5	-4.8
CC(=O)C1CCN(C(=O)O)CC1 + CN → CNC(=O)N1CCC(C(C)=O)CC1 + O	condensation of the acid with methylamine	-2.7	-1.9	1.4
CC(=O)C1CCN(C(C)(C)C)CC1 + ClCl → CC(=O)C1CCN(C(C)(C)CCl)CC1 + Cl	chlorination of a saturated carbon	-28.0	-26.9	19.7
CC(=O)C1CCN(C(C)(C)C)CC1 + ClCl → CC(C)(C)N1CCC(C(=O)CCl)CC1 + Cl	chlorination of a saturated carbon	-23.7	-22.8	16.7
CC(=O)C1CCN(C(C)(C)C)CC1 + CO → COC(C)(O)C1CCN(C(C)(C)C)CC1	addition of methanol to the carbonyl group	-8.4	5.4	-3.9
CC(=O)C1CCN(C(C)(C)C)CC1 + NO → CC(=NO)C1CCN(C(C)(C)C)CC1 + O	oxime formation	-11.1	-9.4	6.9
CC(=O)C1CCN(C(C)(C)C)CC1 + C#N → CC(O)(C#N)C1CCN(C(C)(C)C)CC1	addition of hydrogen cyanide to the carbonyl group	-11.2	0.7	-0.5
CC(=O)C1CCN(C(C)(C)C)CC1 + C → CC + CC(=O)C1CCN(C(C)C)CC1	exchange of groups with methane	3.3	1.9	-1.4
CC(=O)C1CCN(C(C)(C)C)CC1 + O → CC(O)(O)C1CCN(C(C)(C)C)CC1	hydration of the carbonyl group	-5.2	7.1	-5.2